Calculated bond dissociation enthalpy by substituent (gas phase, 298.15 K, ±0.4 kcal/mol)

substituent: molecule; product; bond dissociation enthalpy (kcal/mol)
4-nitrophenyl: CC(N)(O)c1ccc([N+](=O)[O-])cc1; [CH3] + N[C](O)c1ccc([N+](=O)[O-])cc1; 71.1
vinyl: C=CC(C)(N)O; C=C[C](N)O + [CH3]; 71.4
isopropenyl: C=C(C)C(C)(N)O; C=C(C)[C](N)O + [CH3]; 72.1
dihydroxyboryl: CC(N)(O)B(O)O; [CH3] + N[C](O)B(O)O; 73.1
4-(trifluoromethyl)phenyl: CC(N)(O)c1ccc(C(F)(F)F)cc1; [CH3] + N[C](O)c1ccc(C(F)(F)F)cc1; 73.1
ethynyl: C#CC(C)(N)O; C#C[C](N)O + [CH3]; 75.4
propynyl: CC#CC(C)(N)O; CC#C[C](N)O + [CH3]; 76.4
4-aminophenyl: CC(N)(O)c1ccc(N)cc1; [CH3] + N[C](O)c1ccc(N)cc1; 76.5
silyl: CC(N)(O)[SiH3]; [CH3] + N[C](O)[SiH3]; 79.2
mercapto: CC(N)(O)S; [CH3] + N[C](O)S; 83.4
methylsulfonyl: CC(N)(O)S(C)(=O)=O; [CH3] + CS(=O)(=O)[C](N)O; 83.4
bromo: CC(N)(O)Br; [CH3] + N[C](O)Br; 86.3
allyl: C=CCC(C)(N)O; C=CC[C](N)O + [CH3]; 86.6
2-oxopropyl: CC(=O)CC(C)(N)O; CC(=O)C[C](N)O + [CH3]; 86.9
H: CC(N)O; [CH3] + N[CH]O; 87.2
phenoxy: CC(N)(O)Oc1ccccc1; [CH3] + N[C](O)Oc1ccccc1; 87.3
chloro: CC(N)(O)Cl; [CH3] + N[C](O)Cl; 87.7
propargyl: C#CCC(C)(N)O; C#CC[C](N)O + [CH3]; 87.8
trifluoromethoxy: CC(N)(O)OC(F)(F)F; [CH3] + N[C](O)OC(F)(F)F; 88.1
acetoxy: CC(=O)OC(C)(N)O; CC(=O)O[C](N)O + [CH3]; 88.9